Calculated proton affinities (gas phase, 298.15 K, ±1.9 kJ/mol)

[O-][O+]=Cc1ccc(F)cc1:

{"ion_formed": "[O-][OH+2]=Cc1ccc(F)cc1", "atom": "O", "proton_affinity_kj_per_mol": 668.0}

BrCC1CO1:

{"ion_formed": "BrCC1C[OH+]1", "atom": "O", "proton_affinity_kj_per_mol": 790.9}